Computed dissociation curves of bromide, [Br-] and bromomethane, CBr, Br···C (isolated molecules, molecules kept rigid in the shapes that they have in contact, zero with the same shapes far apart, ±0.1 kcal/mol)

distance (Å)	interaction energy (kcal/mol)
2.87	-7.9
3.07	-10.0
3.27	-10.5
3.47	-10.1
3.67	-9.5
3.97	-8.3
4.27	-7.2
4.77	-5.6
5.27	-4.5
6.27	-3.0
7.27	-2.2
9.27	-1.3